Computed conformers (isolated molecules, atoms numbered as in the SMILES, hydrogens last, machine-learned potential, ±0.4 kJ/mol)

C1CC[C@H]2CC[C@@H]3CCCN[C@H]3CC[C@H]2C1

conformer: shape | ΔE (kJ/mol)
1: differs in other angles | 0.0
2: differs in other angles | 6.5
3: differs in other angles | 12.3
4: differs in other angles | 13.6
5: differs in other angles | 27.1

C1CC[C@@H]2CC[C@H]3NCN[C@H]3CC[C@H]2C1

1: C5 on C4 equatorial; C13 on C14 equatorial | 0.0
2: differs in other angles | 5.4
3: differs in other angles | 14.1
4: differs in other angles | 22.6
5: differs in other angles | 27.6

C1CC[C@H]2CC[C@@H]3NCN[C@@H]3CC[C@H]2C1

1: C5 on C4 equatorial; C13 on C14 axial | 0.0
2: C5 on C4 equatorial; C13 on C14 axial | 0.7
3: C5 on C4 equatorial; C13 on C14 axial | 17.5
4: differs in other angles | 18.8
5: differs in other angles | 27.1